A distorted molecule: calculated forces (eV/Å, ±0.009) and positions (Å); atoms in the order of the SMILES, hydrogens last

# O=C1NC(=O)[C@H](S)[C@H]1[C@@H]1CO1

Energy above the relaxed shape: 4.769 eV

O1: force (0.619, -0.332, -0.628); at (-1.907, -1.492, 0.812)
C2: force (-0.269, 3.853, 4.148); at (-1.005, -1.109, 0.086)
N3: force (-4.130, -2.299, -10.214); at (-0.827, -1.147, -1.168)
C4: force (-2.455, -0.780, 9.010); at (0.268, -0.541, -1.953)
O5: force (0.923, -0.764, -7.845); at (0.443, -0.754, -3.037)
C6: force (-1.275, 5.692, 4.409); at (1.108, -0.033, -0.888)
S7: force (2.594, -1.064, -2.295); at (2.594, -0.832, -0.669)
C8: force (1.787, -6.980, -1.072); at (0.197, -0.164, 0.517)
C9: force (0.682, 3.420, -1.468); at (0.006, 0.942, 1.369)
C10: force (9.395, 8.149, -3.138); at (-1.236, 1.234, 2.005)
O11: force (-0.655, -1.662, 2.619); at (-0.878, 1.941, 0.655)
H12: force (2.890, 0.608, 3.093); at (-1.668, -1.490, -1.923)
H13: force (-0.416, -2.190, -1.000); at (1.273, 1.144, -0.837)
H14: force (-0.348, -0.319, 2.264); at (2.969, -0.687, -2.078)
H15: force (0.582, 1.764, -0.526); at (0.611, -1.077, 1.127)
H16: force (-0.368, -0.330, 0.691); at (0.939, 1.470, 1.592)
H17: force (0.184, 2.329, 2.403); at (-1.222, 1.871, 2.782)
H18: force (-9.742, -9.092, -0.454); at (-1.866, 0.625, 2.034)